Enthalpies of isomers (calculated, isolated molecules, 298.15 K):

C5H5ClO2 (±1.5 kJ/mol)

isomer	ΔH relative to the lowest isomer listed (kJ/mol)
O=C=C(CCl)[C@@H]1CO1	177
CC(=O)OC#CCCl	168
O=C(O)C[C@@H]1C=C1Cl	159
O=C(O)C1=C[C@@H]1CCl	157
C#CCC(=O)[C@@H](O)Cl	148
CC(=O)OC=C=CCl	125
O=C(O)CCC#CCl	100
O=CC(C=O)/C=C\Cl	92
O=C(O)CC#CCCl	85
CC(=O)CC(Cl)=C=O	79
O[C@@H](Cl)c1ccco1	38
O=C(O)/C=C/C=C/Cl	0

C7H11N5O (±1 kJ/mol)

isomer	ΔH relative to the lowest isomer listed (kJ/mol)
NNc1ccccc1N(N)/C=N\O	8
NNc1ccccc1N(N)/C=N/O	0

C10H8N2O3 (±3 kJ/mol)

isomer	ΔH relative to the lowest isomer listed (kJ/mol)
C#Cc1ccc([N+](=O)[O-])cc1NC(C)=O	101
N#C/C=N\OC(=O)COc1ccccc1	0

C11H11ClOSi (±3 kJ/mol)

isomer	ΔH relative to the lowest isomer listed (kJ/mol)
Clc1ccc([SiH2]Cc2ccco2)cc1	1
Clc1ccc(C[SiH2]c2ccco2)cc1	0

C11H11NO3 (±1 kJ/mol)

isomer	ΔH relative to the lowest isomer listed (kJ/mol)
Cc1ccc(/C=C\C(=O)C[N+](=O)[O-])cc1	18
Cc1ccc(/C=C/C(=O)C[N+](=O)[O-])cc1	0

C11H10N4 (±3 kJ/mol)

isomer	ΔH relative to the lowest isomer listed (kJ/mol)
C#Cc1ccc2c(n1)C[C@@](C#N)(NN)C2	219
C(=N\c1cccc2nncnc12)/C1CC1	171
c1cc2c(c(/N=N/c3c[nH]cn3)c1)CC2	167
N/C(=C\c1ccccc1)c1nccnn1	74
N#Cc1ccc(-c2cc(CN)n[nH]2)cc1	0

C8H9BrO (±0.8 kJ/mol)

isomer	ΔH relative to the lowest isomer listed (kJ/mol)
C#CCC(=C)CO/C=C/Br	3
C#CCC(=C)CO/C=C\Br	0

C4H6ClF (±1.2 kJ/mol)

isomer	ΔH relative to the lowest isomer listed (kJ/mol)
FC[C@@H]1C[C@H]1Cl	17
F[C@@H](Cl)C1CC1	0